# Calculated electron affinities of radicals (gas phase, 298.15 K, ±0.02 eV)

{"radical": "[NH]Cc1ccc(F)nn1", "anion": "[NH-]Cc1ccc(F)nn1", "electron_affinity_ev": 1.464}
{"radical": "[NH]Cc1ccc(N)nn1", "anion": "[NH-]Cc1ccc(N)nn1", "electron_affinity_ev": 1.183}
{"radical": "[NH]c1ccc(CN)nn1", "anion": "[NH-]c1ccc(CN)nn1", "electron_affinity_ev": 2.336}
{"radical": "[NH]c1ccc(-c2ccccc2)nn1", "anion": "[NH-]c1ccc(-c2ccccc2)nn1", "electron_affinity_ev": 2.486}
{"radical": "[NH]c1ccc(Br)nn1", "anion": "[NH-]c1ccc(Br)nn1", "electron_affinity_ev": 2.646}
{"radical": "[NH]c1ccc(C(=O)O)nn1", "anion": "[NH-]c1ccc(C(=O)O)nn1", "electron_affinity_ev": 3.192}
{"radical": "Nc1ccc(C([O])=O)nn1", "anion": "Nc1ccc(C(=O)[O-])nn1", "electron_affinity_ev": 3.638}
{"radical": "[NH]c1ccc(C2CC2)nn1", "anion": "[NH-]c1ccc(C2CC2)nn1", "electron_affinity_ev": 2.131}
{"radical": "[NH]c1ccc(C=O)nn1", "anion": "[NH-]c1ccc(C=O)nn1", "electron_affinity_ev": 3.069}
{"radical": "[NH]c1ccc(CO)nn1", "anion": "[NH-]c1ccc(CO)nn1", "electron_affinity_ev": 2.520}
{"radical": "Nc1ccc(C[O])nn1", "anion": "Nc1ccc(C[O-])nn1", "electron_affinity_ev": 2.295}